# Calculated geometry (gas phase, Å, at the energy minimum)

## CO[C@H](N)CC(C)=O, C5H11NO2

Rotational constants (GHz): 3.066, 1.459, 1.221

19
CO[C@H](N)CC(C)=O
C -2.386 -0.337 -0.510
O -0.996 -0.429 -0.304
C -0.551 0.298 0.845
N -0.675 1.721 0.776
C 0.909 -0.103 1.015
C 1.679 0.163 -0.267
C 2.157 -1.035 -1.035
O 1.876 1.297 -0.651
H -2.937 -0.634 0.389
H -2.690 0.673 -0.793
H -2.639 -1.014 -1.320
H -1.136 -0.049 1.703
H -1.627 2.019 0.636
H -0.078 2.106 0.055
H 1.343 0.492 1.816
H 0.959 -1.159 1.275
H 2.675 -0.722 -1.937
H 2.820 -1.634 -0.410
H 1.295 -1.653 -1.284

## CCO[C@H]1C[C@H](NN)C[C@H]1[C@H](OC(=O)Oc1ccccc1)[N+](=O)[O-], C15H21N3O6

Rotational constants (GHz): 0.352, 0.133, 0.119

45
CCO[C@H]1C[C@H](NN)C[C@H]1[C@H](OC(=O)Oc1ccccc1)[N+](=O)[O-]
C -3.045 2.408 -0.099
C -1.732 2.592 -0.818
O -1.226 1.308 -1.139
C -0.049 1.353 -1.916
C 1.198 1.862 -1.192
C 2.335 1.299 -2.036
N 2.464 2.061 -3.278
N 3.074 3.339 -3.119
C 1.868 -0.120 -2.381
C 0.324 -0.073 -2.380
C -0.288 -1.109 -1.459
O 0.273 -0.989 -0.188
C -0.420 -1.600 0.792
O -1.430 -2.220 0.651
O 0.242 -1.355 1.926
C -0.275 -1.918 3.096
C -0.555 -1.048 4.135
C -0.996 -1.569 5.346
C -1.154 -2.942 5.499
C -0.865 -3.797 4.440
C -0.418 -3.290 3.226
N 0.028 -2.494 -2.011
O -0.520 -2.764 -3.066
O 0.794 -3.209 -1.395
H -2.902 1.818 0.804
H -3.759 1.891 -0.738
H -3.462 3.374 0.180
H -1.018 3.128 -0.185
H -1.865 3.171 -1.739
H -0.225 1.970 -2.802
H 1.238 2.948 -1.112
H 1.229 1.435 -0.189
H 3.283 1.286 -1.481
H 3.054 1.547 -3.918
H 2.350 4.008 -2.899
H 3.726 3.328 -2.338
H 2.229 -0.816 -1.625
H 2.263 -0.447 -3.343
H -0.087 -0.266 -3.368
H -1.371 -1.063 -1.428
H -0.422 0.014 3.989
H -1.217 -0.901 6.166
H -1.497 -3.345 6.441
H -0.985 -4.864 4.557
H -0.191 -3.941 2.395